# Proton affinities (calculated, gas phase, 298.15 K, ±2 kJ/mol)

## CC(=O)Nc1cccc(N(C)C)c1

ion formed: atom; proton affinity (kJ/mol)
CC(=O)Nc1cccc([NH+](C)C)c1: N; 959.1
CC(=[OH+])Nc1cccc(N(C)C)c1: O; 923.5

## CP(C)Sc1onnc1F

C[PH+](C)Sc1onnc1F: P; 865.4
CP(C)Sc1o[nH+]nc1F: N; 806.0
CP(C)Sc1on[nH+]c1F: N; 802.5
CP(C)[SH+]c1onnc1F: S; 749.0